Bond dissociation enthalpies of CC(=O)c1cc2ccc(C=O)cc2o1 (calculated, isolated molecules, 298.15 K, ±0.6 kcal/mol)

bond,radicals formed,bond dissociation enthalpy (kcal/mol)
C-H,CC(=O)c1[c]c2ccc(C=O)cc2o1 + [H] (hydrogen atom),121.4
C-H,CC(=O)c1cc2ccc(C=O)[c]c2o1 + [H] (hydrogen atom),116.0
C-H,CC(=O)c1cc2c[c]c(C=O)cc2o1 + [H] (hydrogen atom),114.0
C-H,CC(=O)c1cc2[c]cc(C=O)cc2o1 + [H] (hydrogen atom),113.9
C-C,C[C]=O (acetyl radical) + O=Cc1ccc2c[c]oc2c1,105.3
C-C,CC(=O)c1cc2cc[c]cc2o1 + [CH]=O (formyl radical),99.4
C-H,[CH2]C(=O)c1cc2ccc(C=O)cc2o1 + [H] (hydrogen atom),95.8
C-H,CC(=O)c1cc2ccc([C]=O)cc2o1 + [H] (hydrogen atom),91.1
C-C,[CH3] (methyl radical) + O=[C]c1cc2ccc(C=O)cc2o1,87.7